Calculated enthalpies of isomers (gas phase, 298.15 K, from a machine-learned potential, ±1.2 kJ/mol):

**C6H12O3S**

isomer: ΔH relative to the lowest isomer listed (kJ/mol)
CCC/C=C/OS(C)(=O)=O: 2.8
CCC/C=C\OS(C)(=O)=O: 0.0

**C9H13NO3**

C=CO[C@@H](/C=C\C(N)=O)CC(C)=O: 0.0
C=CO[C@@H](/C=C/C(N)=O)CC(C)=O: 1.2

**C17H19N3O3**

CC(=O)[C@@H]1[C@H](/C=C/c2cc(N)cc3ncncc23)CCO[C@H]1O: 9.5
CC(=O)[C@@H]1[C@@H](/C=C/c2cc(N)cc3ncncc23)CCO[C@@H]1O: 4.6
CC(=O)[C@@H]1[C@H](/C=C/c2cc(N)cc3ncncc23)CCO[C@@H]1O: 11.8
CC(=O)[C@@H]1[C@@H](/C=C\c2cc(N)cc3ncncc23)CCO[C@@H]1O: 0.0

**C5H7FO**

C=C[C@@H]1O[C@H]1CF: 75.1
C=COCC(=C)F: 48.4
C=C(/C=C\O)CF: 0.0
C=C(F)/C=C/OC: 31.1

**C7H12N2O**

C=C(/C=C/CN)NC(C)=O: 3.9
C=C(/C=C\CN)NC(C)=O: 0.0

**C19H29NO2**

CC(=O)[C@]1(C)CCC[C@H](NO[C@@H](C)c2ccccc2)CCC1: 0.0
CC(=O)[C@]1(C)CCC[C@@H](NO[C@@H](C)c2ccccc2)CCC1: 6.5